Electron affinities of radicals, calculated (isolated molecules, 298.15 K, ±1.9 kJ/mol)

| radical | anion | electron affinity (kJ/mol) |
| --- | --- | --- |
| C[N]CNC1CC1 | C[N-]CNC1CC1 | 84.6 |
| CNC[N]C1CC1 | CNC[N-]C1CC1 | 89.8 |
| [NH]NC(N)=O | [NH-]NC(N)=O | 94.2 |
| N[N]C(N)=O | N[N-]C(N)=O | 139.2 |
| [CH2]C(=O)NCCOC | [CH2-]C(=O)NCCOC | 149.7 |
| CC(C)CN=CCC[O] | CC(C)CN=CCC[O-] | 205.0 |
| C[C](C(=O)O)C(F)F | C[C-](C(=O)O)C(F)F | 229.9 |
| CSS[CH]C#N | CSS[CH-]C#N | 234.6 |
| COCC[N]C(C)=O | COCC[N-]C(C)=O | 258.5 |
| [NH]C(=O)NN | [NH-]C(=O)NN | 268.4 |
| N#CN1CC(O)[CH]C1=O | N#CN1CC(O)[CH-]C1=O | 279.0 |
| N#CN1CC([O])CC1=O | N#CN1CC([O-])CC1=O | 295.2 |
| CC(C([O])=O)C(F)F | CC(C(=O)[O-])C(F)F | 373.4 |